Relaxed molecules: computed positions (Å); atoms in no particular order

atom,x (Å),y (Å),z (Å)
H1,-0.760,-2.255,-0.504
C2,-0.889,-1.360,1.385
H3,-3.268,-2.198,-0.711
H4,0.973,-2.359,1.072
H5,2.151,0.781,-1.898
P6,1.632,0.433,0.934
C7,-1.378,-1.702,0.194
O8,2.931,1.059,1.551
H9,-1.483,-0.776,2.079
C10,-2.744,-1.343,-0.280
C11,1.721,-0.175,-1.612
S12,-2.708,-0.175,-1.635
H13,0.468,-2.272,2.770
H14,4.136,2.678,1.727
H15,-1.327,1.274,-0.365
O16,1.309,-0.584,2.083
H17,3.906,2.120,0.057
O18,-4.042,-0.084,-2.151
H19,0.642,-0.145,-1.727
H20,2.595,2.999,0.889
O21,2.081,-0.500,-0.255
C22,0.487,-1.739,1.823
O23,0.608,1.403,0.552
H24,-3.364,-0.911,0.504
H25,-3.088,1.638,-0.197
H26,2.139,-0.966,-2.226
C27,3.415,2.296,1.014
C28,-2.287,1.356,-0.875
O29,-1.630,-0.560,-2.506
H30,-2.222,2.070,-1.693

Bonds of each atom but hydrogen, with their lengths:
C2: C7 1.332, H9 1.084, C22 1.493
P6: O8 1.568, O16 1.568, O21 1.577, O23 1.461
C7: H1 1.084, C2 1.332, C10 1.490
O8: P6 1.568, C27 1.433
C10: H3 1.091, C7 1.490, S12 1.789, H24 1.089
C11: H5 1.087, H19 1.086, O21 1.441, H26 1.085
S12: C10 1.789, O18 1.433, C28 1.760, O29 1.438
O16: P6 1.568, C22 1.441
O18: S12 1.433
O21: P6 1.577, C11 1.441
C22: C2 1.493, H4 1.088, H13 1.087, O16 1.441
O23: P6 1.461
C27: O8 1.433, H14 1.084, H17 1.090, H20 1.087
C28: S12 1.760, H15 1.090, H25 1.087, H30 1.088
O29: S12 1.438

Double bonds: C2=C7, P6=O23, S12=O18, S12=O29

C2=C7 E: C22 and C10 on opposite sides

SMILES: COP(=O)(OC)OC/C=C/CS(C)(=O)=O

Atoms in the order of the SMILES: C11, O21, P6, O23, O8, C27, O16, C22, C2, C7, C10, S12, C28, O29, O18

---

atom,x (Å),y (Å),z (Å)
H1,0.501,0.387,2.171
H2,0.669,2.067,0.110
C3,2.485,-3.107,-0.198
C4,1.457,-1.210,1.105
H5,0.176,3.605,-0.180
N6,-3.208,3.973,0.462
C7,-0.631,-0.989,-0.702
C8,0.461,-0.262,1.306
H9,2.202,-4.039,0.291
N10,-1.364,1.785,-2.747
N11,-0.054,2.748,0.308
C12,-2.381,3.215,0.187
C13,-0.595,-0.138,0.403
H14,-1.441,-0.910,-1.415
C15,-1.379,1.988,-1.609
H16,3.437,-2.787,0.224
H17,-1.737,1.172,1.659
C18,-1.333,2.228,-0.143
H19,-2.625,0.554,0.262
H20,2.633,-3.319,-1.255
C21,0.367,-1.935,-0.898
C22,1.427,-2.060,0.000
H23,2.268,-1.291,1.817
H24,0.323,-2.583,-1.763
C25,-1.654,0.909,0.605

Bonds of each atom but hydrogen, with their lengths:
C3: H9 1.090, H16 1.089, H20 1.088, C22 1.502
C4: C8 1.390, C22 1.394, H23 1.082
N6: C12 1.155
C7: C13 1.395, H14 1.082, C21 1.389
C8: H1 1.082, C4 1.390, C13 1.395
N10: C15 1.156
N11: H2 1.013, H5 1.013, C18 1.452
C12: N6 1.155, C18 1.477
C13: C7 1.395, C8 1.395, C25 1.503
C15: N10 1.156, C18 1.486
C18: N11 1.452, C12 1.477, C15 1.486, C25 1.550
C21: C7 1.389, C22 1.395, H24 1.082
C22: C3 1.502, C4 1.394, C21 1.395
C25: C13 1.503, H17 1.089, C18 1.550, H19 1.089

Triple bonds: N6#C12, N10#C15
Aromatic bonds: C4:C8, C4:C22, C7:C13, C7:C21, C8:C13, C21:C22

SMILES: Cc1ccc(CC(N)(C#N)C#N)cc1

Atoms in the order of the SMILES: C3, C22, C4, C8, C13, C25, C18, N11, C15, N10, C12, N6, C7, C21

---

atom,x (Å),y (Å),z (Å)
H1,-1.335,3.431,-1.314
B2,-1.348,1.922,-0.112
H3,0.566,1.629,1.013
H4,0.741,-1.365,-1.440
O5,2.009,-1.185,1.141
H6,0.362,-3.434,1.756
O7,-1.962,2.818,-0.922
Br8,1.098,3.497,-0.499
H9,1.923,0.686,-0.788
C10,0.845,0.727,-0.932
C11,0.266,-0.676,-0.740
C12,0.246,1.797,-0.013
H13,0.664,1.008,-1.970
H14,-0.838,-3.128,0.472
S15,0.606,-1.312,0.885
C16,0.205,-3.024,0.761
H17,-0.815,-0.710,-0.876
O18,-0.332,-0.716,1.807
H19,0.871,-3.497,0.047
O20,-2.136,1.059,0.571
H21,-1.638,0.469,1.151

Bonds of each atom but hydrogen, with their lengths:
B2: O7 1.355, C12 1.602, O20 1.354
O5: S15 1.432
O7: H1 0.961, B2 1.355
Br8: C12 1.963
C10: H9 1.088, C11 1.530, C12 1.532, H13 1.090
C11: H4 1.091, C10 1.530, S15 1.778, H17 1.090
C12: B2 1.602, H3 1.088, Br8 1.963, C10 1.532
S15: O5 1.432, C11 1.778, C16 1.763, O18 1.444
C16: H6 1.088, H14 1.087, S15 1.763, H19 1.085
O18: S15 1.444
O20: B2 1.354, H21 0.966

Double bonds: O5=S15, S15=O18

C12 [C@@H]: H3, Br8, B2 clockwise seen from C10

SMILES: CS(=O)(=O)CC[C@@H](Br)B(O)O

Atoms in the order of the SMILES: C16, S15, O18, O5, C11, C10, C12, Br8, B2, O20, O7

---

atom,x (Å),y (Å),z (Å)
O1,-0.761,-0.889,-2.289
H2,1.727,1.681,-1.191
H3,-0.067,-2.404,2.251
N4,-0.224,-0.133,-0.217
H5,0.017,0.673,0.336
H6,-1.663,-1.355,0.693
H7,-0.396,-2.190,-0.191
H8,-0.988,1.946,-2.203
H9,0.634,-0.259,3.355
H10,1.266,-1.519,1.510
H11,-0.942,-0.283,2.969
C12,-0.591,-1.349,0.470
N13,0.818,2.123,-1.241
C14,-0.052,1.396,-2.093
N15,-0.009,-0.277,2.576
H16,0.937,3.072,-1.565
C17,-0.374,-0.004,-1.552
C18,0.205,-1.468,1.754
F19,0.462,1.239,-3.372

Bonds of each atom but hydrogen, with their lengths:
O1: C17 1.215
N4: H5 1.007, C12 1.444, C17 1.350
C12: N4 1.444, H6 1.095, H7 1.087, C18 1.515
N13: H2 1.012, C14 1.418, H16 1.010
C14: H8 1.091, N13 1.418, C17 1.535, F19 1.387
N15: H9 1.010, H11 1.012, C18 1.463
C17: O1 1.215, N4 1.350, C14 1.535
C18: H3 1.094, H10 1.090, C12 1.515, N15 1.463
F19: C14 1.387

Double bond: O1=C17

C14 [C@@H]: H8, N13, F19 clockwise seen from C17

SMILES: NCCNC(=O)[C@@H](N)F

Atoms in the order of the SMILES: N15, C18, C12, N4, C17, O1, C14, N13, F19